Conformers (computed, gas phase, atoms numbered as in the SMILES, hydrogens last, ±0.1 kcal/mol)

CC(=O)Nc1nnc(N[C@H]2CC[C@H]3O[C@H]4COCC[C@@H]4C[C@@H]32)[nH]1

conformer	shape	ΔE (kcal/mol)
1	C1-C2-N4-C5 178°; C2-N4-C5-N6 179°; N7-C8-N9-C10 9°; C8-N9-C10-C11 68°; C12 on C13 equatorial; C16 on C15 equatorial; C19 on C20 equatorial; C10 on C22 equatorial; O14 on C15 equatorial; C21 on C20 equatorial; hydrogen bond N23-H···O3 2.07 Å	0.00
2	C1-C2-N4-C5 177°; C2-N4-C5-N6 -178°; N7-C8-N9-C10 -8°; C8-N9-C10-C11 73°; C12 on C13 equatorial; C16 on C15 equatorial; C19 on C20 equatorial; C10 on C22 equatorial; O14 on C15 equatorial; C21 on C20 equatorial; hydrogen bond N23-H···O3 2.07 Å	0.31
3	C1-C2-N4-C5 -179°; C2-N4-C5-N6 -180°; N7-C8-N9-C10 -135°; C8-N9-C10-C11 60°; C12 on C13 equatorial; C16 on C15 equatorial; C19 on C20 equatorial; C10 on C22 equatorial; O14 on C15 equatorial; C21 on C20 equatorial; hydrogen bond N23-H···O3 2.06 Å	0.55
4	C1-C2-N4-C5 180°; C2-N4-C5-N6 179°; N7-C8-N9-C10 140°; C8-N9-C10-C11 78°; C12 on C13 equatorial; C16 on C15 equatorial; C19 on C20 equatorial; C10 on C22 equatorial; O14 on C15 equatorial; C21 on C20 equatorial; hydrogen bond N23-H···O3 2.07 Å	0.86
5	C1-C2-N4-C5 -179°; C2-N4-C5-N6 178°; N7-C8-N9-C10 -133°; C8-N9-C10-C11 -79°; C12 on C13 equatorial; C16 on C15 equatorial; C19 on C20 equatorial; C10 on C22 equatorial; O14 on C15 equatorial; C21 on C20 equatorial; hydrogen bond N23-H···O3 2.04 Å	1.14

CC(=O)Nc1nnc(N[C@H]2CC[C@H]3O[C@@H]4COCC[C@H]4C[C@H]32)[nH]1

conformer	shape	ΔE (kcal/mol)
1	C1-C2-N4-C5 178°; C2-N4-C5-N6 179°; N7-C8-N9-C10 11°; C8-N9-C10-C11 168°; C12 on C13 axial; C16 on C15 equatorial; C19 on C20 equatorial; C10 on C22 equatorial; O14 on C15 equatorial; C21 on C20 equatorial; hydrogen bond N23-H···O3 2.07 Å	0.00
2	C1-C2-N4-C5 180°; C2-N4-C5-N6 -177°; N7-C8-N9-C10 -129°; C8-N9-C10-C11 166°; C12 on C13 axial; C16 on C15 equatorial; C19 on C20 equatorial; C10 on C22 equatorial; O14 on C15 equatorial; C21 on C20 equatorial; hydrogen bond N23-H···O3 2.05 Å	0.54
3	C1-C2-N4-C5 177°; C2-N4-C5-N6 -177°; N7-C8-N9-C10 -7°; C8-N9-C10-C11 74°; C12 on C13 axial; C16 on C15 equatorial; C19 on C20 equatorial; C10 on C22 equatorial; O14 on C15 equatorial; C21 on C20 equatorial; hydrogen bond N23-H···O3 2.07 Å	1.01
4	C1-C2-N4-C5 180°; C2-N4-C5-N6 -178°; N7-C8-N9-C10 -117°; C8-N9-C10-C11 -66°; C12 on C13 axial; C16 on C15 equatorial; C19 on C20 equatorial; C10 on C22 equatorial; O14 on C15 equatorial; C21 on C20 equatorial; hydrogen bond N23-H···O3 2.07 Å	2.50
5	C1-C2-N4-C5 -178°; C2-N4-C5-N6 -179°; N7-C8-N9-C10 -117°; C8-N9-C10-C11 -66°; C12 on C13 axial; C16 on C15 equatorial; C19 on C20 equatorial; C10 on C22 equatorial; O14 on C15 equatorial; C21 on C20 equatorial; hydrogen bond N23-H···O3 2.07 Å	2.51

CC(=O)Nc1nnc(N[C@H]2CC[C@H]3O[C@@H]4COCC[C@H]4C[C@@H]32)[nH]1

conformer	shape	ΔE (kcal/mol)
1	C1-C2-N4-C5 178°; C2-N4-C5-N6 -178°; N7-C8-N9-C10 121°; C8-N9-C10-C11 -178°; hydrogen bond N23-H···O3 2.07 Å	0.00
2	C1-C2-N4-C5 179°; C2-N4-C5-N6 178°; N7-C8-N9-C10 10°; C8-N9-C10-C11 68°; hydrogen bond N23-H···O3 2.07 Å	0.08
3	C1-C2-N4-C5 178°; C2-N4-C5-N6 -179°; N7-C8-N9-C10 -134°; C8-N9-C10-C11 60°; hydrogen bond N23-H···O3 2.06 Å	0.68
4	C1-C2-N4-C5 -179°; C2-N4-C5-N6 178°; N7-C8-N9-C10 133°; C8-N9-C10-C11 78°; hydrogen bond N23-H···O3 2.07 Å	0.76
5	C1-C2-N4-C5 -178°; C2-N4-C5-N6 180°; N7-C8-N9-C10 -123°; C8-N9-C10-C11 -80°; hydrogen bond N23-H···O3 2.05 Å	1.10

CC(=O)Nc1nnc(N[C@H]2CC[C@H]3O[C@@H]4COCC[C@@H]4C[C@H]32)[nH]1

conformer	shape	ΔE (kcal/mol)
1	C1-C2-N4-C5 178°; C2-N4-C5-N6 180°; N7-C8-N9-C10 11°; C8-N9-C10-C11 169°; C12 on C13 axial; C16 on C15 equatorial; C19 on C20 axial; C10 on C22 equatorial; O14 on C15 axial; C21 on C20 equatorial; hydrogen bond N23-H···O3 2.06 Å	0.00
2	C1-C2-N4-C5 176°; C2-N4-C5-N6 -174°; N7-C8-N9-C10 -125°; C8-N9-C10-C11 169°; C12 on C13 axial; C16 on C15 equatorial; C19 on C20 axial; C10 on C22 equatorial; O14 on C15 axial; C21 on C20 equatorial; hydrogen bond N23-H···O3 2.06 Å	0.17
3	C1-C2-N4-C5 180°; C2-N4-C5-N6 -177°; N7-C8-N9-C10 -9°; C8-N9-C10-C11 152°; hydrogen bond N23-H···O3 2.08 Å	1.21
4	C1-C2-N4-C5 -179°; C2-N4-C5-N6 -180°; N7-C8-N9-C10 -138°; C8-N9-C10-C11 61°; hydrogen bond N9-H···O14 2.28 Å; hydrogen bond N23-H···O3 2.07 Å	1.50
5	C1-C2-N4-C5 179°; C2-N4-C5-N6 -179°; N7-C8-N9-C10 -9°; C8-N9-C10-C11 173°; hydrogen bond N23-H···O3 2.07 Å	1.50

CC(=O)Nc1nnc2c(n1)CNCC2

conformer	shape	ΔE (kcal/mol)
1	C1-C2-N4-C5 -1°; C2-N4-C5-N6 -1°	0.00
2	C1-C2-N4-C5 0°; C2-N4-C5-N6 179°	0.24
3	C1-C2-N4-C5 -2°; C2-N4-C5-N6 2°	0.33
4	C1-C2-N4-C5 179°; C2-N4-C5-N6 169°	2.95

CC(=O)Nc1nnc2ccc(C(F)(F)F)c(C#N)c2n1

conformer	shape	ΔE (kcal/mol)
1	C1-C2-N4-C5 0°; C2-N4-C5-N6 -180°; C10-C11-C12-F13 -119°	0.00
2	C1-C2-N4-C5 0°; C2-N4-C5-N6 0°; C10-C11-C12-F13 -1°	2.37
3	C1-C2-N4-C5 -177°; C2-N4-C5-N6 -171°; C10-C11-C12-F13 -119°	4.60
4	C1-C2-N4-C5 -178°; C2-N4-C5-N6 -30°; C10-C11-C12-F13 -120°	5.43